## Enthalpies of homolysis, computed (isolated molecules, 298.15 K, ±3 kJ/mol)

### CC(=O)NCC(=O)c1cccc(NC(C)=O)c1

bond	radicals formed	enthalpy of homolysis (kJ/mol)
C-C	[CH2]NC(C)=O + CC(=O)Nc1cccc([C]=O)c1	334
C-H	CC(=O)N[CH]C(=O)c1cccc(NC(C)=O)c1 + hydrogen atom, [H]	338
C-N	CC(=O)NCC(=O)c1cccc([NH])c1 + acetyl radical, C[C]=O	353
C-C	CC(=O)NCC(=O)c1cccc(N[C]=O)c1 + methyl radical, [CH3]	370
C-C	methyl radical, [CH3] + CC(=O)Nc1cccc(C(=O)CN[C]=O)c1	373
C-N	CC([NH])=O + [CH2]C(=O)c1cccc(NC(C)=O)c1	383
C-N	acetyl radical, C[C]=O + CC(=O)Nc1cccc(C(=O)C[NH])c1	408
N-H	CC(=O)[N]c1cccc(C(=O)CNC(C)=O)c1 + hydrogen atom, [H]	410
C-H	[CH2]C(=O)NCC(=O)c1cccc(NC(C)=O)c1 + hydrogen atom, [H]	412
C-H	[CH2]C(=O)Nc1cccc(C(=O)CNC(C)=O)c1 + hydrogen atom, [H]	412
C-C	CC(=O)NC[C]=O + CC(=O)Nc1c[c]ccc1	424
N-H	CC(=O)[N]CC(=O)c1cccc(NC(C)=O)c1 + hydrogen atom, [H]	457
C-N	CC(=O)NCC(=O)c1c[c]ccc1 + CC([NH])=O	461
C-H	CC(=O)NCC(=O)c1[c]c(NC(C)=O)ccc1 + hydrogen atom, [H]	465
C-H	CC(=O)NCC(=O)c1c[c]cc(NC(C)=O)c1 + hydrogen atom, [H]	473
C-H	CC(=O)NCC(=O)c1[c]ccc(NC(C)=O)c1 + hydrogen atom, [H]	473
C-H	CC(=O)NCC(=O)c1cc[c]c(NC(C)=O)c1 + hydrogen atom, [H]	474

### CC(=O)NCC(=O)c1cccc(OC(C)=O)c1

bond	radicals formed	enthalpy of homolysis (kJ/mol)
C-O	CC(=O)NCC(=O)c1cccc([O])c1 + acetyl radical, C[C]=O	325
C-C	[CH2]NC(C)=O + CC(=O)Oc1cccc([C]=O)c1	334
C-H	CC(=O)N[CH]C(=O)c1cccc(OC(C)=O)c1 + hydrogen atom, [H]	338
C-C	methyl radical, [CH3] + CC(=O)Oc1cccc(C(=O)CN[C]=O)c1	373
C-N	CC([NH])=O + [CH2]C(=O)c1cccc(OC(C)=O)c1	383
C-C	CC(=O)NCC(=O)c1cccc(O[C]=O)c1 + methyl radical, [CH3]	394
C-N	acetyl radical, C[C]=O + CC(=O)Oc1cccc(C(=O)C[NH])c1	409
C-H	[CH2]C(=O)Oc1cccc(C(=O)CNC(C)=O)c1 + hydrogen atom, [H]	412
C-H	[CH2]C(=O)NCC(=O)c1cccc(OC(C)=O)c1 + hydrogen atom, [H]	412
C-O	CC(=O)NCC(=O)c1c[c]ccc1 + CC([O])=O	418
C-C	CC(=O)NC[C]=O + CC(=O)Oc1c[c]ccc1	423
N-H	CC(=O)[N]CC(=O)c1cccc(OC(C)=O)c1 + hydrogen atom, [H]	458
C-H	CC(=O)NCC(=O)c1[c]ccc(OC(C)=O)c1 + hydrogen atom, [H]	473
C-H	CC(=O)NCC(=O)c1[c]c(OC(C)=O)ccc1 + hydrogen atom, [H]	473
C-H	CC(=O)NCC(=O)c1c[c]cc(OC(C)=O)c1 + hydrogen atom, [H]	474
C-H	CC(=O)NCC(=O)c1cc[c]c(OC(C)=O)c1 + hydrogen atom, [H]	476

### CC(=O)NCC(=O)c1cccc(S(C)(=O)=O)c1

bond	radicals formed	enthalpy of homolysis (kJ/mol)
C-S	CC(=O)NCC(=O)c1cccc([S](=O)=O)c1 + methyl radical, [CH3]	302
C-C	[CH2]NC(C)=O + CS(=O)(=O)c1cccc([C]=O)c1	334
C-H	CC(=O)N[CH]C(=O)c1cccc(S(C)(=O)=O)c1 + hydrogen atom, [H]	335
C-S	CC(=O)NCC(=O)c1c[c]ccc1 + C[S](=O)=O	342
C-C	methyl radical, [CH3] + CS(=O)(=O)c1cccc(C(=O)CN[C]=O)c1	374
C-N	CC([NH])=O + [CH2]C(=O)c1cccc(S(C)(=O)=O)c1	379
C-N	acetyl radical, C[C]=O + CS(=O)(=O)c1cccc(C(=O)C[NH])c1	408
C-H	[CH2]C(=O)NCC(=O)c1cccc(S(C)(=O)=O)c1 + hydrogen atom, [H]	412
C-C	CC(=O)NC[C]=O + CS(=O)(=O)c1c[c]ccc1	419
C-H	[CH2]S(=O)(=O)c1cccc(C(=O)CNC(C)=O)c1 + hydrogen atom, [H]	437
N-H	CC(=O)[N]CC(=O)c1cccc(S(C)(=O)=O)c1 + hydrogen atom, [H]	459
C-H	CC(=O)NCC(=O)c1[c]ccc(S(C)(=O)=O)c1 + hydrogen atom, [H]	472
C-H	CC(=O)NCC(=O)c1c[c]cc(S(C)(=O)=O)c1 + hydrogen atom, [H]	475
C-H	CC(=O)NCC(=O)c1[c]c(S(C)(=O)=O)ccc1 + hydrogen atom, [H]	476
C-H	CC(=O)NCC(=O)c1cc[c]c(S(C)(=O)=O)c1 + hydrogen atom, [H]	480

### CC(=O)NCC(=O)c1ccccc1

bond	radicals formed	enthalpy of homolysis (kJ/mol)
C-C	[CH2]NC(C)=O + O=[C]c1ccccc1	332
C-H	CC(=O)N[CH]C(=O)c1ccccc1 + hydrogen atom, [H]	339
C-C	methyl radical, [CH3] + O=[C]NCC(=O)c1ccccc1	373
C-N	CC([NH])=O + [CH2]C(=O)c1ccccc1	384
C-N	acetyl radical, C[C]=O + [NH]CC(=O)c1ccccc1	409
C-H	[CH2]C(=O)NCC(=O)c1ccccc1 + hydrogen atom, [H]	412
C-C	CC(=O)NC[C]=O + phenyl radical, [c]1ccccc1	422
N-H	CC(=O)[N]CC(=O)c1ccccc1 + hydrogen atom, [H]	463
C-H	CC(=O)NCC(=O)c1[c]cccc1 + hydrogen atom, [H]	469
C-H	CC(=O)NCC(=O)c1cc[c]cc1 + hydrogen atom, [H]	472
C-H	CC(=O)NCC(=O)c1c[c]ccc1 + hydrogen atom, [H]	472

### CC(=O)Nc1cccc(C(=O)CBr)c1

bond	radicals formed	enthalpy of homolysis (kJ/mol)
C-Br	[CH2]C(=O)c1cccc(NC(C)=O)c1 + bromine atom, [Br]	261
C-C	CC(=O)Nc1cccc([C]=O)c1 + [CH2]Br	342
C-N	acetyl radical, C[C]=O + [NH]c1cccc(C(=O)CBr)c1	352
C-C	methyl radical, [CH3] + O=[C]Nc1cccc(C(=O)CBr)c1	370
C-H	CC(=O)Nc1cccc(C(=O)[CH]Br)c1 + hydrogen atom, [H]	384
N-H	CC(=O)[N]c1cccc(C(=O)CBr)c1 + hydrogen atom, [H]	406
C-C	CC(=O)Nc1c[c]ccc1 + O=[C]CBr	409
C-H	[CH2]C(=O)Nc1cccc(C(=O)CBr)c1 + hydrogen atom, [H]	411
C-N	CC([NH])=O + O=C(CBr)c1c[c]ccc1	462
C-H	CC(=O)Nc1[c]c(C(=O)CBr)ccc1 + hydrogen atom, [H]	468
C-H	CC(=O)Nc1cc[c]c(C(=O)CBr)c1 + hydrogen atom, [H]	472
C-H	CC(=O)Nc1c[c]cc(C(=O)CBr)c1 + hydrogen atom, [H]	473
C-H	CC(=O)Nc1[c]ccc(C(=O)CBr)c1 + hydrogen atom, [H]	474

### CC(=O)Nc1cccc(C(=O)CC#N)c1

bond	radicals formed	enthalpy of homolysis (kJ/mol)
C-C	CC(=O)Nc1cccc([C]=O)c1 + [CH2]C#N	313
C-N	acetyl radical, C[C]=O + N#CCC(=O)c1cccc([NH])c1	353
C-C	methyl radical, [CH3] + N#CCC(=O)c1cccc(N[C]=O)c1	371
C-H	CC(=O)Nc1cccc(C(=O)[CH]C#N)c1 + hydrogen atom, [H]	377
N-H	CC(=O)[N]c1cccc(C(=O)CC#N)c1 + hydrogen atom, [H]	406
C-H	[CH2]C(=O)Nc1cccc(C(=O)CC#N)c1 + hydrogen atom, [H]	410
C-C	CC(=O)Nc1c[c]ccc1 + N#CC[C]=O	420
C-N	CC([NH])=O + N#CCC(=O)c1c[c]ccc1	462
C-H	CC(=O)Nc1[c]c(C(=O)CC#N)ccc1 + hydrogen atom, [H]	465
C-C	[CH2]C(=O)c1cccc(NC(C)=O)c1 + [C]#N	468
C-H	CC(=O)Nc1cc[c]c(C(=O)CC#N)c1 + hydrogen atom, [H]	471
C-H	CC(=O)Nc1c[c]cc(C(=O)CC#N)c1 + hydrogen atom, [H]	473
C-H	CC(=O)Nc1[c]ccc(C(=O)CC#N)c1 + hydrogen atom, [H]	474